Computed conformers of N=C(Cc1ccc([N+](=O)[O-])cc1)C(F)(F)F (gas phase, atoms numbered as in the SMILES, hydrogens last, ±0.4 kJ/mol)

conformer: shape | energy above the lowest (kJ/mol)
1: N1-C2-C3-C4 -92°; C2-C3-C4-C5 -116°; C6-C7-N8-O9 178°; N1-C2-C13-F14 -116° | 0.0
2: N1-C2-C3-C4 2°; C2-C3-C4-C5 -88°; C6-C7-N8-O9 2°; N1-C2-C13-F14 -118° | 1.5
3: N1-C2-C3-C4 -2°; C2-C3-C4-C5 -94°; C6-C7-N8-O9 -1°; N1-C2-C13-F14 -6° | 2.3